# Electron affinities of radicals (computed, gas phase, 298.15 K, ±0.5 kcal/mol)

radical	anion	electron affinity (kcal/mol)
[CH2]C(=O)OC(=O)CCF	[CH2-]C(=O)OC(=O)CCF	62.0
CC(=O)OC(=O)[CH]CF	CC(=O)OC(=O)[CH-]CF	65.6
[CH2]C(=O)CC(O)CCN	[CH2-]C(=O)CC(O)CCN	57.9
CC(=O)[CH]C(O)CCN	CC(=O)[CH-]C(O)CCN	51.5
CC(=O)CC([O])CCN	CC(=O)CC([O-])CCN	57.3
CC(C)(C)c1nc([NH])c[nH]1	CC(C)(C)c1nc([NH-])c[nH]1	20.6
CC(C)(C)C1=NC(N)=C[N]1	CC(C)(C)c1nc(N)c[n-]1	44.2
[NH]CCC=Cc1cccc(C2CC2)c1	[NH-]CCC=Cc1cccc(C2CC2)c1	28.9
CS[CH]C(=O)OCN(C)C	CS[CH-]C(=O)OCN(C)C	41.3
[O]C(=O)C=CCOO	O=C([O-])C=CCOO	92.3